Computed conformers of O=C(OC/C=C/c1ncccn1)c1nnns1 (isolated molecules, atoms numbered as in the SMILES, hydrogens last, from a machine-learned potential, ±0.4 kJ/mol)

conformer: shape | energy above the lowest (kJ/mol)
- 1: O1-C2-O3-C4 0°; C2-O3-C4-C5 179°; O3-C4-C5-C6 0°; C5-C6-C7-N8 -180°; O1-C2-C13-N14 -179° | 0.00
- 2: O1-C2-O3-C4 -4°; C2-O3-C4-C5 -85°; O3-C4-C5-C6 119°; C5-C6-C7-N8 -179°; O1-C2-C13-N14 175° | 0.65
- 3: O1-C2-O3-C4 0°; C2-O3-C4-C5 80°; O3-C4-C5-C6 116°; C5-C6-C7-N8 1°; O1-C2-C13-N14 180° | 0.70
- 4: O1-C2-O3-C4 4°; C2-O3-C4-C5 86°; O3-C4-C5-C6 3°; C5-C6-C7-N8 -1°; O1-C2-C13-N14 -178° | 0.89
- 5: O1-C2-O3-C4 0°; C2-O3-C4-C5 179°; O3-C4-C5-C6 124°; C5-C6-C7-N8 -2°; O1-C2-C13-N14 -179° | 1.27